**Conformers (computed, isolated molecules, atoms numbered as in the SMILES, hydrogens last, from a machine-learned potential, ±0.4 kJ/mol)**

CO/C=C/C=C/C=C/O

conformer: shape | energy above the lowest (kJ/mol)
- 1: C1-O2-C3-C4 0°; C3-C4-C5-C6 -180°; C5-C6-C7-C8 -180°; C7-C8-O9-H19 0° | 0.0
- 2: C1-O2-C3-C4 0°; C3-C4-C5-C6 180°; C5-C6-C7-C8 179°; C7-C8-O9-H19 179° | 4.4
- 3: C1-O2-C3-C4 171°; C3-C4-C5-C6 179°; C5-C6-C7-C8 179°; C7-C8-O9-H19 0° | 8.1
- 4: C1-O2-C3-C4 170°; C3-C4-C5-C6 179°; C5-C6-C7-C8 179°; C7-C8-O9-H19 -180° | 12.2
- 5: C1-O2-C3-C4 0°; C3-C4-C5-C6 -179°; C5-C6-C7-C8 35°; C7-C8-O9-H19 4° | 12.5

CO/C=C/C=C/C=C\O

- 1: C1-O2-C3-C4 0°; C3-C4-C5-C6 180°; C5-C6-C7-C8 -180°; C7-C8-O9-H19 -1° | 0.0
- 2: C1-O2-C3-C4 0°; C3-C4-C5-C6 -180°; C5-C6-C7-C8 -180°; C7-C8-O9-H19 180° | 1.7
- 3: C1-O2-C3-C4 0°; C3-C4-C5-C6 178°; C5-C6-C7-C8 -41°; C7-C8-O9-H19 -6° | 5.0
- 4: C1-O2-C3-C4 172°; C3-C4-C5-C6 179°; C5-C6-C7-C8 180°; C7-C8-O9-H19 0° | 7.7
- 5: C1-O2-C3-C4 171°; C3-C4-C5-C6 179°; C5-C6-C7-C8 179°; C7-C8-O9-H19 -180° | 10.1

CO/C=C/C=C\C=C/O

- 1: C1-O2-C3-C4 -2°; C3-C4-C5-C6 -175°; C5-C6-C7-C8 49°; C7-C8-O9-H19 0° | 0.0
- 2: C1-O2-C3-C4 0°; C3-C4-C5-C6 180°; C5-C6-C7-C8 -180°; C7-C8-O9-H19 0° | 2.3
- 3: C1-O2-C3-C4 -171°; C3-C4-C5-C6 -179°; C5-C6-C7-C8 178°; C7-C8-O9-H19 0° | 10.6
- 4: C1-O2-C3-C4 -170°; C3-C4-C5-C6 177°; C5-C6-C7-C8 -50°; C7-C8-O9-H19 1° | 11.4
- 5: C1-O2-C3-C4 -171°; C3-C4-C5-C6 -179°; C5-C6-C7-C8 179°; C7-C8-O9-H19 -180° | 13.3